Distorted molecules, calculated positions (Å) and forces (kJ/mol/Å, ±0.9). Atoms in the order of the SMILES, hydrogens last

## CC/C=C/[C@H](C=O)CO

Energy above the relaxed shape: 212.3 kJ/mol

atom x y z Fx Fy Fz
C1 0.193 -1.441 3.100 0.6 -0.6 -0.8
C2 1.115 -1.007 1.963 -1.8 0.2 -2.4
C3 0.462 -0.006 1.064 -5.8 8.6 -2.1
C4 0.232 -0.187 -0.237 21.2 0.0 -36.1
C5 -0.434 0.822 -1.130 -234.6 -90.2 34.9
C6 -1.769 0.269 -1.575 -118.5 -47.1 130.7
O7 -2.086 0.101 -2.730 12.2 13.0 -4.3
C8 0.154 1.065 -2.433 900.7 374.1 356.4
O9 -0.163 2.170 -3.147 -232.7 -46.7 -124.1
H10 0.699 -2.137 3.768 -0.6 -0.3 0.1
H11 -0.699 -1.929 2.708 0.5 0.4 0.5
H12 -0.126 -0.582 3.689 -0.6 0.2 0.6
H13 2.021 -0.566 2.387 -1.4 0.0 -1.3
H14 1.426 -1.873 1.377 -0.3 -0.4 0.2
H15 0.151 0.929 1.524 1.8 0.1 -0.5
H16 0.539 -1.118 -0.707 0.2 1.8 0.5
H17 -0.651 1.722 -0.545 16.5 10.0 -25.4
H18 -2.463 -0.001 -0.759 -19.5 -7.7 -8.1
H19 0.666 0.285 -2.896 -21.5 -167.0 -127.7
H20 1.374 1.610 -1.969 -233.9 -164.8 -81.2
H21 -0.923 1.749 -3.559 -82.7 116.2 -109.6

## CC(C)/C=C/C=C/C=C\c1ccc(C#N)cc1

Energy above the relaxed shape: 234.1 kJ/mol

atom x y z Fx Fy Fz
C1 0.316 -5.214 1.463 95.4 241.9 22.4
C2 -0.617 -4.039 1.652 -50.4 276.8 440.2
C3 -2.039 -4.410 2.218 406.2 -652.7 -131.1
C4 -0.801 -3.171 0.475 12.1 -76.7 -50.7
C5 -0.501 -1.880 0.377 -132.5 0.2 -390.8
C6 -0.702 -1.100 -0.889 -9.3 -85.7 64.0
C7 -0.469 0.225 -1.063 167.0 -203.2 576.6
C8 -0.678 0.859 -2.222 55.6 455.5 -272.8
C9 -0.329 2.161 -2.524 1.0 -36.2 197.0
C10 0.373 3.108 -1.621 -42.8 24.0 -80.3
C11 0.016 4.508 -1.541 -335.9 -363.5 -348.0
C12 0.586 5.335 -0.721 168.2 470.4 162.9
C13 1.727 4.918 -0.015 51.4 186.9 181.9
C14 2.434 5.905 0.856 -361.9 -511.0 -435.9
N15 2.991 6.637 1.481 292.7 394.5 337.6
C16 2.116 3.618 -0.046 137.3 -203.2 -2.1
C17 1.453 2.692 -0.907 12.0 327.3 179.6
H18 1.282 -4.749 1.156 -50.7 -68.1 -3.6
H19 -0.095 -5.774 0.679 -19.0 -140.7 -92.8
H20 0.497 -5.719 2.392 -21.0 -57.6 20.2
H21 -0.206 -3.331 2.545 -32.2 -136.7 -195.0
H22 -1.942 -5.151 3.098 -6.7 156.4 -82.8
H23 -2.686 -3.678 2.361 -261.2 317.3 57.4
H24 -2.341 -5.153 1.430 -75.8 80.0 44.7
H25 -1.222 -3.686 -0.380 1.4 5.4 -29.6
H26 -0.187 -1.339 1.164 123.8 156.0 264.4
H27 -1.051 -1.639 -1.769 -5.0 -18.1 21.1
H28 -0.030 0.738 -0.121 -83.0 -46.8 -176.4
H29 -1.207 0.385 -2.975 -88.6 -110.1 -126.4
H30 -0.694 2.633 -3.382 -52.4 22.1 -139.8
H31 -0.859 4.792 -2.182 90.8 -3.1 72.8
H32 0.301 6.455 -0.707 40.1 -201.5 13.1
H33 2.995 3.223 0.547 -112.1 79.1 -69.5
H34 1.764 1.733 -0.849 85.7 -278.9 -28.4